**Vibrations, computed (gas phase, harmonic)**

CC[C@H](O)Cc1ccccc1, C10H14O:

Harmonic vibrations (cm^-1): 45, 63, 77, 110, 210, 226, 262, 314, 351, 361, 413, 460, 467, 540, 597, 629, 714, 762, 784, 825, 862, 868, 926, 934, 989, 1000, 1006, 1018, 1037, 1051, 1077, 1095, 1118, 1162, 1173, 1199, 1217, 1233, 1269, 1299, 1326, 1334, 1359, 1366, 1393, 1417, 1447, 1478, 1486, 1489, 1504, 1517, 1533, 1631, 1654, 2976, 3033, 3041, 3042, 3077, 3095, 3112, 3137, 3168, 3175, 3187, 3196, 3208, 3810
Zero-point energy: 573.8 kJ/mol
Entropy at 298.15 K (vibrations below 60 cm^-1 counted as 60): 431.7 J/(mol K)
Rotational constants (GHz): 2.921, 0.534, 0.506

O=[N+]([O-])c1cnc(Br)nc1, C4H2BrN3O2:

Harmonic vibrations (cm^-1): 54, 70, 171, 264, 265, 312, 412, 462, 488, 527, 632, 744, 770, 783, 870, 986, 1000, 1042, 1156, 1193, 1207, 1256, 1382, 1402, 1428, 1573, 1610, 1635, 3219, 3220
Zero-point energy: 180.2 kJ/mol
Entropy at 298.15 K (vibrations below 60 cm^-1 counted as 60): 383.0 J/(mol K)
Rotational constants (GHz): 4.170, 0.399, 0.364

C[C@]12CCC[C@H]1[C@H]1OCC[C@@H]1CC2, C12H20O:

Harmonic vibrations (cm^-1): 66, 95, 145, 168, 214, 230, 252, 264, 293, 333, 375, 420, 426, 492, 555, 585, 641, 661, 680, 741, 805, 826, 844, 860, 894, 916, 925, 940, 952, 977, 1002, 1010, 1024, 1038, 1057, 1066, 1090, 1096, 1109, 1139, 1175, 1179, 1198, 1210, 1214, 1236, 1253, 1254, 1257, 1288, 1303, 1316, 1321, 1326, 1334, 1338, 1364, 1373, 1377, 1388, 1394, 1409, 1416, 1432, 1484, 1492, 1498, 1501, 1503, 1506, 1509, 1524, 1534, 2932, 3020, 3022, 3023, 3024, 3028, 3030, 3041, 3052, 3055, 3065, 3073, 3077, 3079, 3084, 3096, 3097, 3104, 3115, 3120
Zero-point energy: 797.0 kJ/mol
Entropy at 298.15 K (vibrations below 60 cm^-1 counted as 60): 435.5 J/(mol K)
Rotational constants (GHz): 1.386, 0.661, 0.567

C[C@]12CCC[C@@H]1[C@H]1OCC[C@H]1CC2, C12H20O:

Harmonic vibrations (cm^-1): 56, 115, 128, 162, 198, 242, 256, 283, 302, 352, 379, 419, 462, 470, 552, 570, 645, 646, 712, 741, 814, 833, 859, 880, 893, 912, 926, 937, 955, 974, 986, 1000, 1015, 1022, 1049, 1064, 1090, 1106, 1111, 1136, 1158, 1167, 1195, 1198, 1215, 1234, 1246, 1257, 1267, 1282, 1304, 1310, 1318, 1327, 1338, 1344, 1352, 1365, 1369, 1382, 1386, 1405, 1415, 1431, 1485, 1490, 1497, 1501, 1504, 1512, 1520, 1523, 1537, 2994, 3016, 3022, 3024, 3032, 3035, 3040, 3048, 3052, 3058, 3060, 3064, 3077, 3082, 3086, 3101, 3104, 3113, 3118, 3121
Zero-point energy: 797.5 kJ/mol
Entropy at 298.15 K (vibrations below 60 cm^-1 counted as 60): 434.7 J/(mol K)
Rotational constants (GHz): 1.326, 0.716, 0.563

C[C@]12CCC[C@@H]1[C@H]1OCC[C@@H]1CC2, C12H20O:

Harmonic vibrations (cm^-1): 77, 116, 145, 157, 210, 236, 262, 288, 306, 346, 384, 418, 435, 482, 505, 559, 630, 663, 696, 736, 808, 838, 853, 875, 888, 911, 934, 947, 961, 975, 998, 1009, 1013, 1022, 1052, 1054, 1101, 1111, 1124, 1152, 1160, 1191, 1195, 1206, 1210, 1239, 1244, 1249, 1261, 1285, 1294, 1305, 1314, 1324, 1331, 1341, 1356, 1365, 1370, 1380, 1386, 1409, 1416, 1455, 1483, 1491, 1498, 1501, 1504, 1514, 1518, 1524, 1533, 2958, 2992, 3008, 3015, 3032, 3035, 3036, 3040, 3053, 3057, 3064, 3066, 3078, 3083, 3090, 3102, 3109, 3116, 3120, 3129
Zero-point energy: 797.4 kJ/mol
Entropy at 298.15 K (vibrations below 60 cm^-1 counted as 60): 432.3 J/(mol K)
Rotational constants (GHz): 1.429, 0.660, 0.517

O[C@H](/C=C/Cc1ccccc1)[C@H]1CO1, C12H14O2:

Harmonic vibrations (cm^-1): 22, 24, 43, 82, 123, 167, 191, 264, 278, 295, 306, 396, 411, 426, 458, 492, 576, 626, 638, 700, 714, 757, 776, 804, 856, 862, 887, 910, 926, 944, 990, 997, 1006, 1008, 1019, 1038, 1050, 1100, 1103, 1106, 1156, 1168, 1172, 1176, 1198, 1200, 1223, 1267, 1281, 1304, 1313, 1326, 1338, 1352, 1370, 1425, 1444, 1479, 1489, 1528, 1532, 1632, 1653, 1726, 3029, 3041, 3073, 3125, 3130, 3138, 3166, 3169, 3174, 3185, 3195, 3206, 3226, 3769
Zero-point energy: 614.6 kJ/mol
Entropy at 298.15 K (vibrations below 60 cm^-1 counted as 60): 476.5 J/(mol K)
Rotational constants (GHz): 1.485, 0.308, 0.273